# Bond strengths (calculated, isolated molecules, 298.15 K, from a machine-learned potential, ±0.02 eV)

## CC(=O)CC[N+](C)(C)[O-]

bond	radicals formed	bond dissociation enthalpy (eV)
C-H	[CH2][N+](C)([O-])CCC(C)=O + [H]	4.425
C-H	CC(=O)C[CH][N+](C)(C)[O-] + [H]	4.377
C-H	[CH2]C(=O)CC[N+](C)(C)[O-] + [H]	4.186
C-H	CC(=O)[CH]C[N+](C)(C)[O-] + [H]	4.045
C-C	[CH2]C(C)=O + [CH2][N+](C)(C)[O-]	3.772
C-C	[CH3] + C[N+](C)([O-])CC[C]=O	3.734
C-C	C[C]=O + [CH2]C[N+](C)(C)[O-]	3.701

## CC(C)(C)CC[N+](C)(C)[O-]

bond	radicals formed	bond dissociation enthalpy (eV)
C-H	[CH2][N+](C)([O-])CCC(C)(C)C + [H]	4.409
C-H	[CH2]C(C)(C)CC[N+](C)(C)[O-] + [H]	4.399
C-H	CC(C)(C)C[CH][N+](C)(C)[O-] + [H]	4.314
C-H	CC(C)(C)[CH]C[N+](C)(C)[O-] + [H]	4.307
C-C	[CH2]C(C)(C)C + [CH2][N+](C)(C)[O-]	3.909
C-C	[CH3] + C[C](C)CC[N+](C)(C)[O-]	3.768
C-C	C[C](C)C + [CH2]C[N+](C)(C)[O-]	3.718

## CCC[N+](C)(C)[O-]

bond	radicals formed	bond dissociation enthalpy (eV)
C-H	[CH2][N+](C)([O-])CCC + [H]	4.403
C-H	[CH2]CC[N+](C)(C)[O-] + [H]	4.387
C-H	CC[CH][N+](C)(C)[O-] + [H]	4.332
C-H	C[CH]C[N+](C)(C)[O-] + [H]	4.244
C-C	[CH2]C + [CH2][N+](C)(C)[O-]	3.892
C-C	[CH3] + [CH2]C[N+](C)(C)[O-]	3.870

## CC[N+](C)(C)[O-]

bond	radicals formed	bond dissociation enthalpy (eV)
C-H	[CH2]C[N+](C)(C)[O-] + [H]	4.405
C-H	[CH2][N+](C)([O-])CC + [H]	4.402
C-H	C[CH][N+](C)(C)[O-] + [H]	4.330
C-C	[CH3] + [CH2][N+](C)(C)[O-]	3.948

## CN(C)CC[N+](C)(C)[O-]

bond	radicals formed	bond dissociation enthalpy (eV)
C-H	[CH2][N+](C)([O-])CCN(C)C + [H]	4.407
C-H	CN(C)C[CH][N+](C)(C)[O-] + [H]	4.358
C-H	[CH2]N(C)CC[N+](C)(C)[O-] + [H]	3.998
C-H	CN(C)[CH]C[N+](C)(C)[O-] + [H]	3.957
C-C	[CH2]N(C)C + [CH2][N+](C)(C)[O-]	3.573
C-N	C[N]C + [CH2]C[N+](C)(C)[O-]	3.441
C-N	[CH3] + C[N]CC[N+](C)(C)[O-]	3.337

## COCC[N+](C)(C)[O-]

bond	radicals formed	bond dissociation enthalpy (eV)
C-H	[CH2][N+](C)([O-])CCOC + [H]	4.428
C-H	COC[CH][N+](C)(C)[O-] + [H]	4.387
C-H	[CH2]OCC[N+](C)(C)[O-] + [H]	4.178
C-H	CO[CH]C[N+](C)(C)[O-] + [H]	4.089
C-C	[CH2]OC + [CH2][N+](C)(C)[O-]	3.824
C-O	C[O] + [CH2]C[N+](C)(C)[O-]	3.737
C-O	[CH3] + C[N+](C)([O-])CC[O]	3.574